Bond dissociation enthalpies of CS(=O)(=O)c1c[nH]c(C#N)n1 (calculated, gas phase, 298.15 K, ±0.02 eV)

| bond | radicals formed | bond dissociation enthalpy (eV) |
| --- | --- | --- |
| C-S | methyl radical ([CH3]) + N#Cc1nc([S](=O)=O)c[nH]1 | 3.223 |
| C-S | C[S](=O)=O + N#Cc1n[c]c[nH]1 | 3.708 |
| N-H | CS(=O)(=O)C1=C[N]C(C#N)=N1 + hydrogen atom ([H]) | 4.304 |
| C-H | [CH2]S(=O)(=O)c1c[nH]c(C#N)n1 + hydrogen atom ([H]) | 4.547 |
| C-H | CS(=O)(=O)c1[c][nH]c(C#N)n1 + hydrogen atom ([H]) | 5.353 |
| C-C | CS(=O)(=O)c1c[nH][c]n1 + [C]#N | 5.779 |